Computed geometry (gas phase, Å, at the energy minimum)

CS[C@H](OB(O)n1cccc1)Sc1cnoc1, C9H11BN2O3S2:

Rotational constants (GHz): 0.418, 0.341, 0.206

28
C9H11BN2O3S2
N -0.83 -1.63 0.77
H -1.13 -4.69 1.91
O 2.57 -0.05 -3.40
S 0.79 2.65 -1.18
C 1.68 1.34 -1.92
H -2.59 -2.42 1.70
H -0.58 2.06 2.28
H 1.29 -4.12 0.80
C -1.58 -2.62 1.39
H -1.19 3.71 2.50
C -0.67 3.04 1.82
H 0.31 3.45 1.59
H 2.84 0.35 -0.26
C -0.71 1.77 -0.64
H -2.80 0.93 0.62
B -1.30 -0.30 0.48
C 0.41 -2.16 0.48
N 3.11 -0.41 -2.16
H -1.33 1.55 -1.52
C 0.45 -3.45 0.90
C 1.74 0.98 -3.23
C 2.58 0.42 -1.30
H 1.15 -1.56 -0.03
S -1.68 2.96 0.33
H 1.25 1.37 -4.11
O -0.36 0.59 0.02
C -0.82 -3.75 1.48
O -2.61 -0.02 0.69

CS[C@H](O/C=C/[C@H]1CCNC1)N(C)c1ccoc1, C13H20N2O2S:

Rotational constants (GHz): 0.542, 0.196, 0.163

38
C13H20N2O2S
C 1.21 3.74 -0.29
C -1.13 2.30 2.48
C 1.11 -3.49 1.61
H -1.31 3.24 1.96
C -0.24 3.46 -2.70
H -0.38 -3.44 -1.40
H -0.56 0.91 0.10
S 0.53 1.69 2.09
H -1.88 1.57 2.21
H 0.52 4.18 -2.94
H -1.16 2.46 3.55
H -0.76 -4.42 2.18
C 0.89 -2.77 0.26
H 2.34 -0.77 -0.87
O 1.47 0.94 -0.25
C 0.31 1.55 0.29
C -0.34 -3.47 -0.32
C 0.13 -4.68 1.59
C -2.00 2.27 -3.21
H 2.14 -3.83 1.69
H -1.25 -2.99 0.08
H -0.06 -0.93 1.05
C 1.52 -0.43 -0.25
N -0.17 -4.84 0.17
H -2.77 1.94 -3.87
H 0.56 -5.59 2.00
H 0.85 4.73 -0.54
H 1.73 -2.97 -0.40
O -1.14 3.18 -3.70
H 0.91 -2.83 2.45
H 2.00 3.46 -0.99
C -1.70 1.96 -1.92
H -1.00 -5.40 0.02
N 0.09 2.81 -0.34
H 1.61 3.75 0.72
C -0.54 2.74 -1.59
C 0.72 -1.29 0.38
H -2.24 1.27 -1.30

CS[C@H](OCc1nccc(NN)n1)[C@H]1CCCNC1, C12H21N5OS:

Rotational constants (GHz): 0.499, 0.267, 0.195

40
C12H21N5OS
H -1.68 1.50 1.87
S 1.80 -0.87 -2.91
C 2.29 3.28 1.53
H -1.65 -3.73 -0.15
H 3.00 4.09 1.62
N -1.79 3.48 2.59
H 1.48 -3.28 -3.04
H 0.65 4.36 2.43
C 2.30 -0.12 0.21
H -3.20 -1.85 0.23
H -2.11 -2.33 -2.09
H -0.83 -0.32 1.00
H -2.45 3.76 1.87
C -1.26 -2.71 -0.16
C 2.16 -2.60 -2.54
H 3.17 -2.80 -2.88
N 0.60 1.20 1.28
O 1.21 -0.87 -0.29
H -0.98 -0.40 -2.72
C -0.76 -0.73 -1.70
C 0.71 -0.39 -1.51
H 2.79 -0.74 0.96
H -2.68 0.08 -1.19
H 0.80 0.71 -1.54
H -2.23 -2.11 1.68
N 2.75 2.16 0.94
C 1.00 3.44 1.98
H 2.12 -2.75 -1.46
H 3.02 0.10 -0.58
H -0.44 -2.82 -2.17
C -1.67 0.09 -0.77
C -1.14 -2.21 -1.60
H -1.34 1.13 -0.75
N -1.76 -0.39 0.61
C -2.18 -1.79 0.64
C 1.85 1.18 0.85
H -0.28 -2.72 0.31
C 0.15 2.34 1.83
N -1.15 2.30 2.22
H -2.30 3.32 3.45

CS[C@H](OCc1nccc(NN)n1)[C@@H]1CCCNC1, C12H21N5OS:

Rotational constants (GHz): 0.599, 0.175, 0.146

40
C12H21N5OS
H -0.63 -3.57 -0.34
C 0.13 4.07 -1.60
C 0.68 2.08 -0.66
H -2.16 2.94 0.59
N 1.47 5.01 -3.37
O 1.40 -0.10 0.23
S 1.04 -1.89 -1.75
H 2.95 -2.27 -0.34
C -2.10 -2.77 2.69
C -0.04 -1.86 0.85
H -0.33 5.68 -2.74
C -1.27 3.01 -0.02
C -0.64 -1.00 1.96
C 0.42 -0.97 -0.30
H 2.64 1.42 -0.19
H -1.50 -0.44 1.54
N 0.99 3.06 -1.51
N 0.43 5.11 -2.43
N -0.40 1.98 0.10
H -1.77 4.89 -0.92
H -2.41 -3.34 3.56
H 0.84 -2.36 1.27
C -1.06 -2.90 0.41
H -1.33 -1.28 3.85
C -1.58 -3.70 1.60
C 1.73 0.99 -0.60
N -1.04 -1.85 3.07
H 0.08 -0.27 2.31
H -1.90 -2.39 -0.08
C 2.32 -2.89 -0.97
H -0.77 -4.30 2.02
H 1.53 4.04 -3.67
H 2.92 -3.31 -1.77
H -2.37 -4.38 1.29
H 1.94 0.66 -1.62
H -2.98 -2.24 2.30
H 1.89 -3.70 -0.38
H -0.42 -0.40 -0.69
H 2.34 5.19 -2.88
C -1.06 4.08 -0.84

CS[C@](Oc1onnc1NC(C)=O)([C@@H]1C[C@@H](F)C1)S(N)(=O)=O, C10H15FN4O5S2:

Rotational constants (GHz): 0.294, 0.220, 0.203

37
C10H15FN4O5S2
H 0.06 0.36 -3.57
H -2.15 -2.43 2.59
H 1.16 -1.91 -1.95
O 0.34 -0.01 0.97
H 2.60 -0.45 -0.80
H -1.36 2.22 -1.91
O 0.71 3.24 -0.88
N -1.81 -2.03 1.74
N 0.15 -3.43 1.48
O 1.64 -1.93 0.90
H 2.94 0.71 -2.82
C 0.74 -0.91 -1.87
H -4.76 -1.36 0.69
H -0.28 -0.97 -1.52
H 2.87 2.45 3.03
C -2.66 -1.30 0.96
C 2.01 2.32 2.37
S 0.02 2.20 -0.20
C -0.46 -2.22 1.43
O -2.30 -0.80 -0.10
H -4.19 -0.11 1.80
C 1.18 0.81 0.11
N -1.00 1.52 -1.28
H 1.63 3.29 2.07
H 1.67 1.89 -2.46
C 1.93 0.83 -2.45
H 1.24 1.75 2.88
H -1.70 0.91 -0.86
C 0.49 -1.31 1.07
C 0.95 -0.11 -3.16
C 1.69 0.06 -1.12
S 2.65 1.40 0.96
H -4.26 -1.80 2.34
O -0.63 2.46 1.05
N 1.37 -3.34 1.19
F 1.53 -0.84 -4.18
C -4.05 -1.15 1.49

CS[C@H](S)N[C@H]1CCc2nc(CN)c(C)c(Cl)c21, C12H18ClN3S2:

Rotational constants (GHz): 0.562, 0.166, 0.155

36
C12H18ClN3S2
C 3.12 3.32 -1.00
C -0.18 -0.55 -0.37
H 2.69 -0.44 -0.23
C -1.80 -1.31 1.69
H -2.22 -2.74 3.17
C -3.59 0.38 1.03
N -0.62 -1.93 1.55
C 1.47 -2.17 0.20
C -2.26 -0.29 0.83
H 0.44 1.56 -1.88
N -2.60 -0.75 3.92
Cl -1.97 1.22 -1.40
C 2.08 -1.16 -0.79
C -2.62 -1.77 2.86
H -3.66 -1.91 2.56
H -3.50 1.44 0.84
H 3.17 0.67 -2.33
H 2.71 -1.63 -1.54
H -4.33 -0.02 0.33
C 2.28 1.24 -2.60
H 0.97 1.57 -4.55
S 1.92 0.66 -4.31
H -3.13 -1.07 4.72
H 2.09 -2.34 1.08
C -1.42 0.05 -0.23
N 1.26 1.02 -1.62
H 3.97 2.73 -0.69
H 3.39 4.38 -0.95
H 1.30 -3.14 -0.28
H -3.93 0.24 2.05
H -1.65 -0.62 4.24
H 0.59 -0.85 -2.35
C 0.15 -1.54 0.54
H 2.27 3.13 -0.35
C 0.90 -0.38 -1.41
S 2.70 2.99 -2.72